**Deprotonation enthalpies (calculated, gas phase, 298.15 K, ±0.4 kcal/mol)**

CP(C)CS(C)=O:

ion formed         atom  deprotonation enthalpy (kcal/mol)
CP(C)[CH-]S(C)=O   C     361.2
[CH2-]S(=O)CP(C)C  C     372.1

OB(O)C1CC(Cl)N1:

ion formed          atom  deprotonation enthalpy (kcal/mol)
[O-]B(O)C1CC(Cl)N1  O     350.4